Relaxed molecules, calculated positions (bohr). Atoms in no particular order

29
C9H15NO3S
C -6.359 -2.257 3.119
C -2.557 -0.336 -2.418
C 3.608 2.144 -1.761
S 3.473 1.862 1.759
C 3.527 -1.519 1.860
H 5.336 -2.188 1.146
H -3.079 1.095 1.230
C -3.611 -0.339 -0.121
H 3.202 4.157 -2.029
H -5.878 -3.517 -0.434
H 3.297 -2.038 3.833
H 1.973 -2.225 0.718
H -0.842 3.232 -1.796
H -6.502 -0.656 6.763
H 8.754 -0.609 -4.759
O -7.809 -3.959 3.644
H -0.955 2.313 -5.029
H -6.244 1.617 4.309
H -3.567 -0.133 5.199
H 7.711 2.672 -1.704
C -5.610 -0.229 4.969
C -0.681 1.647 -3.097
O 1.853 0.620 -2.959
H 5.349 -1.377 -5.109
C 6.812 -0.255 -4.238
H -2.986 -1.794 -3.788
N -5.330 -2.114 0.734
O 0.878 2.637 2.538
C 6.241 1.544 -2.575

SMILES: C=C[C@@H](OC/C=C/NC(C)=O)[S@](C)=O

---

22
C7H11NO3
H -3.454 1.014 -1.161
N 0.449 -5.048 1.863
C -1.680 0.564 -2.119
O -0.852 -6.277 3.321
H 2.025 -0.787 4.177
H -2.022 0.750 -4.145
H -2.075 -2.133 2.410
H 2.070 2.047 -2.358
H -2.392 -3.461 -2.055
C -0.449 5.080 -1.939
O -0.696 6.785 -0.444
C 0.915 2.141 1.546
C 1.692 -0.568 2.156
C -0.905 -2.144 -1.511
O 2.362 -5.813 0.822
H 2.395 3.450 2.118
H 3.440 -1.051 1.176
H 0.801 -2.648 -2.552
C -0.360 -2.387 1.301
H -0.770 2.659 2.621
H -0.845 5.388 -3.969
C 0.354 2.437 -1.256

SMILES: O=C[C@H]1CC[C@H]([N+](=O)[O-])CC1

---

29
C11H12F3NO2
H -4.134 5.223 -3.177
C -2.477 4.431 -2.247
O -1.251 5.577 4.394
C 0.391 0.145 0.761
H -4.221 -0.478 -1.497
C -5.076 0.960 -0.293
H 5.089 -1.352 -3.326
F 5.676 -7.469 -0.023
C 2.269 0.470 -1.046
C 4.502 -6.270 -1.918
H -5.665 0.075 1.467
H -6.749 1.677 -1.252
C 1.222 -4.328 0.830
H 2.256 3.833 6.066
O 1.872 2.704 4.692
H 0.830 -6.196 1.556
H -1.573 -2.484 3.124
C 3.624 -1.600 -1.929
H -4.145 4.507 1.430
C 3.091 -3.991 -0.992
F 2.939 -7.955 -2.981
F 6.253 -5.684 -3.635
C -0.238 3.676 3.620
H -1.600 3.095 -3.550
N -1.036 2.257 1.634
C -3.254 3.128 0.196
C -0.125 -2.259 1.703
H -1.155 5.960 -1.866
H 2.681 2.346 -1.738

SMILES: CC(C)N(C(=O)O)c1ccc(C(F)(F)F)cc1

---

23
C10H11NS
H -5.597 -3.701 -2.948
H -5.524 0.745 -3.869
C -3.887 -3.502 -1.844
C -0.407 -0.978 -0.060
H 7.796 0.235 3.251
H 6.080 0.780 5.819
C -0.511 -0.446 2.518
C 1.680 -0.176 3.935
C 1.963 -1.213 -1.187
C 4.047 -0.421 2.798
H 5.986 -1.159 -0.690
H 2.084 -1.616 -3.188
C 4.164 -0.948 0.217
H -5.922 5.101 -5.068
H -3.116 -5.174 -0.962
C -3.811 1.006 -2.772
H -2.332 -0.245 3.425
H 1.557 0.214 5.940
H -1.071 3.595 -1.485
S -3.901 6.106 -3.927
N 6.253 -0.268 4.242
C -2.758 -1.246 -1.576
C -2.779 3.312 -2.573

SMILES: C=C(/C=C/S)c1ccc(N)cc1

---

22
C8H10O4
O 2.384 3.237 -2.012
C -1.657 1.949 -0.450
H 1.031 -0.413 -2.368
H -2.152 1.804 3.540
H -2.387 0.894 -5.569
C 0.377 1.554 -2.455
C -0.701 1.996 -5.052
H -2.010 -7.018 2.425
O -2.559 4.457 -0.563
H 3.089 -6.738 3.165
H 4.110 -1.644 3.067
H 0.974 2.491 2.594
C 2.306 -2.558 2.847
C 1.775 -5.214 2.894
O 0.252 3.480 -6.503
H 2.699 4.066 -3.611
H -3.264 0.730 -0.882
C -0.671 1.317 2.194
C 0.065 -1.372 2.471
C -0.746 -5.433 2.530
O -1.828 -3.114 2.262
H -1.091 5.532 -0.522

SMILES: O=C[C@@H](O)[C@H](O)Cc1ccco1

---

17
C5H5BF3NO2
B 2.667 3.263 0.633
C 0.371 -3.297 -1.093
F -4.590 -5.419 -0.263
F -5.779 -2.086 -2.266
N -1.143 0.359 0.313
C -1.781 -2.043 -0.332
F -5.650 -2.041 1.788
H -2.331 1.680 0.985
C -4.443 -2.907 -0.270
H 0.453 -5.229 -1.719
O 5.206 3.504 0.274
H 1.894 6.704 1.907
C 2.378 -1.553 -0.879
H 5.904 5.117 0.701
O 1.102 5.123 1.523
H 4.338 -1.892 -1.309
C 1.409 0.713 0.003

SMILES: OB(O)c1ccc(C(F)(F)F)[nH]1

---

25
C13H10FN
C -0.412 2.007 -2.892
F 0.606 3.003 9.309
C -1.164 1.483 5.539
C -1.412 1.697 2.935
H -0.786 -1.911 -6.117
H 2.253 6.843 1.947
H -0.573 -6.450 -7.403
C -0.063 -6.902 -5.478
N 0.669 -11.625 -4.472
H -2.136 0.032 6.593
C -0.041 -0.653 -2.406
C -0.383 3.875 -1.157
H -2.650 0.411 1.942
H 2.732 6.456 6.609
H -0.654 2.537 -4.856
H 0.492 -1.227 -0.514
H -0.500 5.800 -1.848
C -0.258 -2.445 -4.210
C 1.307 5.334 2.952
C 0.352 3.202 6.795
C 1.588 5.141 5.552
C 0.164 -5.087 -3.707
H 0.678 -5.617 -1.798
C 0.347 -9.503 -4.910
C -0.158 3.599 1.594

SMILES: N#C/C=C/C=C/C=C\c1ccc(F)cc1

---

21
C10H7F3O
F 7.691 -1.304 0.266
H -5.139 1.019 2.399
O -6.689 1.136 -3.348
H -2.970 5.185 -1.184
C 1.283 -2.799 -1.295
C -1.516 0.335 0.488
C -5.571 1.991 -1.580
C -4.558 4.236 -0.309
C 0.502 1.330 1.863
H 0.199 2.947 3.075
H -2.666 -2.491 -2.173
H 4.454 1.048 2.730
H 1.597 -4.394 -2.529
C 2.892 0.271 1.670
F 6.232 -4.142 -2.264
C -1.108 -1.731 -1.092
C 5.839 -2.994 -0.049
C 3.275 -1.794 0.086
C -4.082 1.477 0.703
F 6.139 -4.752 1.754
H -5.808 5.423 0.786

SMILES: O=C1C[C@@H]1c1ccc(C(F)(F)F)cc1